Reaction enthalpies from bond strengths (computed, gas phase, 298.15 K, bond dissociation enthalpies in kcal/mol, ±0.6 kcal/mol)

COC(=O)c1cnccc1N(C)C + Cl (hydrogen chloride) → COC(=O)c1cnccc1N(C)CCl + [H][H] (hydrogen): ΔH 12.4 kcal/mol
  broken: C-H in COC(=O)c1cnccc1N(C)C 92.2, Cl-H in Cl (hydrogen chloride) 103.0
  formed: C-Cl in COC(=O)c1cnccc1N(C)CCl 78.7, H-H in [H][H] (hydrogen) 104.1

COC(=O)c1cnccc1O + O (water) → O=C(O)c1cnccc1O + CO (methanol): ΔH 5.2 kcal/mol
  broken: C-O in COC(=O)c1cnccc1O 102.8, O-H in O (water) 118.6
  formed: C-O in O=C(O)c1cnccc1O 111.5, O-H in CO (methanol) 104.7

COc1ccncc1-c1ccccc1 + N (ammonia) → Nc1ccccc1 (aniline) + COc1ccncc1: ΔH 7.0 kcal/mol
  broken: C-C in COc1ccncc1-c1ccccc1 116.9, N-H in N (ammonia) 107.2
  formed: C-N in Nc1ccccc1 (aniline) 103.9, C-H in COc1ccncc1 113.2